Isomers (calculated, gas phase, 298.15 K):

C4H4F2N2O2 (±0.5 kcal/mol)

isomer: enthalpy above the lowest of these (kcal/mol)
- OCc1onnc1C(F)F: 77.1
- O=C1NC(=O)[C@@H](C(F)F)N1: 0.0
- N#C[C@@H](CC(F)F)[N+](=O)[O-]: 101.2
- ON(c1ncco1)C(F)F: 77.5
- O=[N+]([O-])/N=C/C=C/C(F)F: 126.9

C9H12O5 (±0.2 kcal/mol)

- COC(=O)[C@@H]1CC[C@H](CC(=O)O)C1=O: 0.4
- COC(=O)[C@@H]1CC[C@@H](CC(=O)O)C1=O: 0.0

C7H6N4O2 (±0.6 kcal/mol)

- [N-]=[N+]=NCc1ccc([N+](=O)[O-])cc1: 0.0
- C#CC#C[C@@H](O)c1nnc(NN)o1: 21.4